Geometry, calculated (gas phase, Å, at the energy minimum)

17
C5H8O3S
H -3.34 -0.62 0.99
C -1.47 0.36 0.91
C 0.62 1.34 0.24
S 1.15 -1.38 0.13
C -2.69 -0.17 0.25
H 1.17 0.14 1.92
H 1.61 -1.92 -2.12
H 1.04 -0.25 -2.01
H -2.39 -0.91 -0.49
C 1.68 -1.00 -1.55
O -1.16 0.23 2.06
O -0.72 1.09 0.01
O 1.09 2.35 -0.18
H -3.21 0.63 -0.27
H 2.72 -0.66 -1.56
H 2.48 0.53 0.78
C 1.44 0.24 0.88
SMILES: CSCC(=O)OC(C)=O

22
C10H9NOS
C 0.38 -1.24 0.29
C -2.09 0.28 1.07
C 1.62 -0.71 -2.15
C 3.26 -2.48 -1.71
H 2.11 -0.51 -3.09
H 1.88 -2.76 0.55
C -0.12 -0.24 -0.54
C -1.32 0.58 -0.19
H -3.09 0.70 0.99
H -0.96 3.31 2.89
C -1.46 2.75 2.10
S -1.23 1.01 2.49
N 4.18 -3.10 -2.03
C 1.49 -1.98 -0.09
C 2.11 -1.72 -1.31
O -1.66 1.51 -0.90
H -2.51 3.01 2.09
H -2.16 -0.79 1.28
H -0.08 -1.45 1.25
H 0.12 0.81 -2.38
C 0.51 0.02 -1.75
H -1.01 3.00 1.14
SMILES: CSCC(=O)c1ccc(C#N)cc1